Reaction enthalpies from bond strengths, calculated (gas phase, 298.15 K, bond dissociation enthalpies in kJ/mol, ±2 kJ/mol):

O=Cc1cc(O)ccn1 + CCl -> C + O=Cc1nccc(O)c1Cl
Broken: H-C in O=Cc1cc(O)ccn1 484.6, C-Cl in CCl 349.7
Formed: H-C in C 438.0, C-Cl in O=Cc1nccc(O)c1Cl 403.8
ΔH = 834.3 - 841.8 = -7.5 kJ/mol